Calculated positions (Å) and forces (kJ/mol/Å, ±0.9), a distorted molecule. Atoms in the order of the SMILES, hydrogens last

N#Cc1ccc(CC(=O)CCCO)cc1:

Energy above the relaxed shape: 59.4 kJ/mol

28
positions, forces
N 1.383 0.273 6.153 0.6 0.2 2.2
C 1.319 0.120 5.007 -0.7 -0.6 -3.3
C 1.235 -0.071 3.587 -0.4 0.1 2.0
C 2.273 0.366 2.764 0.0 -0.1 -0.4
C 2.185 0.178 1.393 1.3 0.7 0.6
C 1.074 -0.444 0.828 -1.6 -0.1 0.1
C 0.951 -0.609 -0.654 -3.8 1.5 1.7
C 0.251 0.560 -1.327 -0.8 -4.9 -1.9
O 0.018 1.597 -0.748 0.2 3.5 2.2
C -0.121 0.379 -2.786 -0.2 -2.0 -0.5
C -1.572 0.780 -3.036 -2.4 -1.4 -4.6
C -2.544 -0.212 -2.422 -2.1 26.8 9.0
O -2.277 -0.449 -1.044 -28.7 407.3 245.1
C 0.040 -0.873 1.661 2.5 1.1 -1.2
C 0.115 -0.692 3.033 -0.6 0.1 0.0
H 3.135 0.848 3.200 0.6 0.3 0.2
H 2.987 0.523 0.755 0.2 -0.4 -0.3
H 0.385 -1.509 -0.900 0.4 0.4 0.0
H 1.932 -0.713 -1.126 2.5 -0.4 -0.9
H 0.547 1.021 -3.363 0.0 0.3 -0.4
H 0.054 -0.652 -3.101 0.3 1.7 0.9
H -1.767 0.845 -4.108 1.2 -0.3 0.3
H -1.735 1.774 -2.616 -1.2 -0.9 0.9
H -3.573 0.125 -2.564 0.2 0.0 -2.7
H -2.443 -1.185 -2.902 2.6 -6.2 2.9
H -2.351 0.559 -0.487 31.9 -426.0 -251.6
H -0.830 -1.345 1.225 -1.7 -0.9 -0.8
H -0.685 -1.025 3.678 -0.2 -0.4 0.3